**Calculated conformers (gas phase, atoms numbered as in the SMILES, hydrogens last, from a machine-learned potential, ±0.1 kcal/mol)**

**Nc1ccc(/C=C\C=N/B(O)O)cc1**

{"conformer": "1", "shape": "H15-N1-C2-C3 -26°; C4-C5-C6-C7 145°; C6-C7-C8-N9 173°; C8-N9-B10-O11 -76°; N9-B10-O11-H22 -172°", "energy_above_the_lowest_kcal_per_mol": 0.00}
{"conformer": "2", "shape": "H15-N1-C2-C3 26°; C4-C5-C6-C7 -146°; C6-C7-C8-N9 -173°; C8-N9-B10-O11 90°; N9-B10-O11-H22 -3°", "energy_above_the_lowest_kcal_per_mol": 0.83}
{"conformer": "3", "shape": "H15-N1-C2-C3 -157°; C4-C5-C6-C7 36°; C6-C7-C8-N9 57°; C8-N9-B10-O11 85°; N9-B10-O11-H22 174°", "energy_above_the_lowest_kcal_per_mol": 2.18}
{"conformer": "4", "shape": "H15-N1-C2-C3 156°; C4-C5-C6-C7 36°; C6-C7-C8-N9 -169°; C8-N9-B10-O11 93°; N9-B10-O11-H22 173°", "energy_above_the_lowest_kcal_per_mol": 4.02}

**Nc1ccc(/C=C\C=N\B(O)O)cc1**

{"conformer": "1", "shape": "H15-N1-C2-C3 25°; C4-C5-C6-C7 147°; C6-C7-C8-N9 173°; C8-N9-B10-O11 -144°; N9-B10-O11-H22 -1°", "energy_above_the_lowest_kcal_per_mol": 0.00}
{"conformer": "2", "shape": "H15-N1-C2-C3 25°; C4-C5-C6-C7 145°; C6-C7-C8-N9 174°; C8-N9-B10-O11 -27°; N9-B10-O11-H22 -179°", "energy_above_the_lowest_kcal_per_mol": 0.31}
{"conformer": "3", "shape": "H15-N1-C2-C3 25°; C4-C5-C6-C7 142°; C6-C7-C8-N9 175°; C8-N9-B10-O11 -89°; N9-B10-O11-H22 2°", "energy_above_the_lowest_kcal_per_mol": 1.50}